Reaction energies (calculated, gas phase, 298.15 K, ±0.6 kcal/mol):

| reaction | type | ΔH (kcal/mol) |
| --- | --- | --- |
| COC(=O)CS(N)(=O)=O + C (methane) = CCS(N)(=O)=O + COC=O (methyl formate) | exchange of groups with methane | 5.6 |
| COC(=O)CS(N)(=O)=O + C (methane) = COC(C)=O (methyl acetate) + CS(N)(=O)=O | exchange of groups with methane | -0.5 |
| COC(=O)CS(N)(=O)=O + O (water) = CO (methanol) + NS(=O)(=O)CC(=O)O | hydrolysis of the C(=O)-O bond | 5.9 |
| COC(=O)CS(N)(=O)=O + ClCl (chlorine) = NS(=O)(=O)CC(=O)OCCl + Cl (hydrogen chloride) | chlorination of a saturated carbon | -27.2 |
| COC(=O)CS(N)(=O)=O + ClCl (chlorine) = COC(=O)C(Cl)S(N)(=O)=O + Cl (hydrogen chloride) | chlorination of a saturated carbon | -23.1 |
| CS(=O)CC(=O)N=[N+]=[N-] + C (methane) = CC(=O)N=[N+]=[N-] + CS(C)=O (dimethyl sulfoxide) | exchange of groups with methane | -0.4 |
| CS(=O)CC(=O)N=[N+]=[N-] + ClCl (chlorine) = CS(=O)C(Cl)C(=O)N=[N+]=[N-] + Cl (hydrogen chloride) | chlorination of a saturated carbon | -23.8 |
| CS(=O)CC(=O)N=[N+]=[N-] + C#C (acetylene) = CS(=O)CC(=O)n1ccnn1 | addition of acetylene to the azide | -59.9 |
| CS(=O)CC(=O)N=[N+]=[N-] + [H][H] (hydrogen) = CS(=O)CC(N)=O + N#N (nitrogen) | reduction of the azide with hydrogen | -88.6 |
| CS(=O)CC(=O)N=[N+]=[N-] = CS(=O)CN=C=O + N#N (nitrogen) | rearrangement of the acyl azide to the isocyanate | -56.0 |
| CS(=O)CC(=O)N=[N+]=[N-] + C (methane) = CCS(C)=O + [N-]=[N+]=NC=O | exchange of groups with methane | 6.7 |
| CS(=O)CC(=O)N=[N+]=[N-] + ClCl (chlorine) = [N-]=[N+]=NC(=O)CS(=O)CCl + Cl (hydrogen chloride) | chlorination of a saturated carbon | -25.4 |